Electron affinities of radicals, calculated (gas phase, 298.15 K, machine-learned potential, ±2 kJ/mol):

radical: anion | electron affinity (kJ/mol)
- [NH]C=CS: [NH-]C=CS | 133.5
- NC=C[S]: NC=C[S-] | 161.0
- O=C(O)[CH]NC(=O)OCBr: O=C(O)[CH-]NC(=O)OCBr | 198.8
- O=C(O)C[N]C(=O)OCBr: O=C(O)C[N-]C(=O)OCBr | 380.8
- [O]C(=O)CNC(=O)OCBr: O=C([O-])CNC(=O)OCBr | 397.1